Conformers of NC(=O)[C@@H]1CCC(=O)[C@H](C=O)C1 (computed, isolated molecules, atoms numbered as in the SMILES, hydrogens last, machine-learned potential, ±0.4 kJ/mol)

conformer: shape | ΔE (kJ/mol)
1: H13-N1-C2-O3 174°; N1-C2-C4-C5 -134°; C7-C9-C10-O11 -132° | 0.00
2: H13-N1-C2-O3 177°; N1-C2-C4-C5 -117°; C7-C9-C10-O11 129° | 0.44
3: H13-N1-C2-O3 8°; N1-C2-C4-C5 -156°; C7-C9-C10-O11 -136° | 7.67
4: H13-N1-C2-O3 6°; N1-C2-C4-C5 71°; C7-C9-C10-O11 128° | 8.68